Conformers (computed, gas phase, atoms numbered as in the SMILES, hydrogens last, machine-learned potential, ±0.1 kcal/mol):

O=C(NC(F)F)NC(F)(F)F:

conformer  shape                                                                   ΔE (kcal/mol)
1          O1-C2-N3-C4 -3°; C2-N3-C4-F5 139°; O1-C2-N7-C8 -153°; C2-N7-C8-F9 -66°  0.00
2          O1-C2-N3-C4 -6°; C2-N3-C4-F5 144°; O1-C2-N7-C8 -7°; C2-N7-C8-F9 -59°    1.82
3          O1-C2-N3-C4 -159°; C2-N3-C4-F5 -64°; O1-C2-N7-C8 -4°; C2-N7-C8-F9 62°   2.52
4          O1-C2-N3-C4 -157°; C2-N3-C4-F5 164°; O1-C2-N7-C8 -4°; C2-N7-C8-F9 63°   3.15
5          O1-C2-N3-C4 2°; C2-N3-C4-F5 59°; O1-C2-N7-C8 153°; C2-N7-C8-F9 -174°    4.36

CC(C)[C@@H]1Cc2ccccc2[C@H](C(=O)N[Si](C)(C)C)C1:

conformer  shape                                                                                    ΔE (kcal/mol)
1          C1-C2-C4-C5 -177°; C11-C12-C13-O14 148°; C12-C13-N15-Si16 -177°; C13-N15-Si16-C17 62°    0.00
2          C1-C2-C4-C5 -164°; C11-C12-C13-O14 149°; C12-C13-N15-Si16 -176°; C13-N15-Si16-C17 -180°  0.02
3          C1-C2-C4-C5 72°; C11-C12-C13-O14 -76°; C12-C13-N15-Si16 -178°; C13-N15-Si16-C17 60°      1.53

COC(=O)C1([C@@H](Oc2ccc(S(N)(=O)=O)nc2)C(=O)O)CCC1:

conformer  shape                                                                                                                   ΔE (kcal/mol)
1          C1-O2-C3-O4 -2°; O2-C3-C5-C6 -51°; C3-C5-C6-O7 170°; C5-C6-O7-C8 -170°; C6-O7-C8-C9 0°                                  0.00
2          C1-O2-C3-O4 1°; O2-C3-C5-C6 -152°; C3-C5-C6-O7 68°; C5-C6-O7-C8 -167°; C6-O7-C8-C9 -179°                                2.73
3          C1-O2-C3-O4 1°; O2-C3-C5-C6 120°; C3-C5-C6-O7 -64°; C5-C6-O7-C8 -163°; C6-O7-C8-C9 -3°                                  2.83
4          C1-O2-C3-O4 2°; O2-C3-C5-C6 54°; C3-C5-C6-O7 58°; C5-C6-O7-C8 -102°; C6-O7-C8-C9 -52°                                   3.44
5          C1-O2-C3-O4 2°; O2-C3-C5-C6 -150°; C3-C5-C6-O7 148°; C5-C6-O7-C8 -84°; C6-O7-C8-C9 6°; hydrogen bond O20-H···O4 1.78 Å  4.03